Computed conformers (isolated molecules, atoms numbered as in the SMILES, hydrogens last, ±0.1 kcal/mol)

COC(=O)C/N=C\CC(C)=O

| conformer | shape | relative energy (kcal/mol) |
| --- | --- | --- |
| 1 | C1-O2-C3-O4 1°; O2-C3-C5-N6 -147°; C3-C5-N6-C7 -80°; N6-C7-C8-C9 134°; C7-C8-C9-C10 -122° | 0.00 |
| 2 | C1-O2-C3-O4 -3°; O2-C3-C5-N6 -86°; C3-C5-N6-C7 -76°; N6-C7-C8-C9 105°; C7-C8-C9-C10 -164° | 0.90 |
| 3 | C1-O2-C3-O4 2°; O2-C3-C5-N6 -151°; C3-C5-N6-C7 -84°; N6-C7-C8-C9 -85°; C7-C8-C9-C10 -75° | 0.98 |
| 4 | C1-O2-C3-O4 1°; O2-C3-C5-N6 -153°; C3-C5-N6-C7 -79°; N6-C7-C8-C9 -160°; C7-C8-C9-C10 -165° | 1.02 |

CC(C)[C@H]1C[C@H](C(N)=O)CCC1=O

| conformer | shape | relative energy (kcal/mol) |
| --- | --- | --- |
| 1 | C1-C2-C4-C5 62°; C5-C6-C7-N8 113°; C6-C7-N8-H25 179° | 0.00 |
| 2 | C1-C2-C4-C5 170°; C5-C6-C7-N8 176°; C6-C7-N8-H25 -172° | 0.50 |
| 3 | C1-C2-C4-C5 -54°; C5-C6-C7-N8 98°; C6-C7-N8-H25 1° | 1.41 |
| 4 | C1-C2-C4-C5 70°; C5-C6-C7-N8 162°; C6-C7-N8-H25 -4° | 1.77 |

CC(C)[C@H]1C[C@@H](C(N)=O)CCC1=O

| conformer | shape | relative energy (kcal/mol) |
| --- | --- | --- |
| 1 | C1-C2-C4-C5 -52°; C5-C6-C7-N8 -118°; C6-C7-N8-H25 179° | 0.00 |
| 2 | C1-C2-C4-C5 46°; C5-C6-C7-N8 -118°; C6-C7-N8-H25 0° | 0.15 |
| 3 | C1-C2-C4-C5 171°; C5-C6-C7-N8 -119°; C6-C7-N8-H25 3° | 0.81 |
| 4 | C1-C2-C4-C5 -54°; C5-C6-C7-N8 -84°; C6-C7-N8-H25 174° | 2.38 |

COC(=O)c1cc2nccnc2cc1NC(=O)c1cnn[nH]1

| conformer | shape | relative energy (kcal/mol) |
| --- | --- | --- |
| 1 | C1-O2-C3-O4 0°; O2-C3-C5-C6 1°; C13-C14-N15-C16 0°; C14-N15-C16-O17 0°; N15-C16-C18-C19 0°; hydrogen bond N15-H···O4 1.79 Å | 0.00 |
| 2 | C1-O2-C3-O4 0°; O2-C3-C5-C6 0°; C13-C14-N15-C16 0°; C14-N15-C16-O17 0°; N15-C16-C18-C19 180°; hydrogen bond N15-H···O4 1.76 Å | 3.54 |
| 3 | C1-O2-C3-O4 0°; O2-C3-C5-C6 173°; C13-C14-N15-C16 0°; C14-N15-C16-O17 0°; N15-C16-C18-C19 -2° | 4.35 |

CN(C)[C@H]1NC[C@]2([C@@H](O)[C@H]3CNCC[C@H]3S(N)(=O)=O)C[C@@H]2N1

| conformer | shape | relative energy (kcal/mol) |
| --- | --- | --- |
| 1 | C1-N2-C4-N5 178°; C6-C7-C8-O9 -55°; C7-C8-O9-H34 -156°; C7-C8-C10-C11 69°; C14-C15-S16-N17 79°; hydrogen bond O9-H···O18 1.96 Å; hydrogen bond N17-H···N12 2.11 Å | 0.00 |
| 2 | C1-N2-C4-N5 -170°; C6-C7-C8-O9 -62°; C7-C8-O9-H34 -43°; C7-C8-C10-C11 53°; C14-C15-S16-N17 52°; hydrogen bond N17-H···O9 2.04 Å | 0.99 |
| 3 | C1-N2-C4-N5 -52°; C6-C7-C8-O9 -68°; C7-C8-O9-H34 -41°; C7-C8-C10-C11 -63°; C14-C15-S16-N17 -145°; hydrogen bond N5-H···O19 2.03 Å; hydrogen bond N17-H···N22 1.99 Å | 1.57 |
| 4 | C1-N2-C4-N5 -60°; C6-C7-C8-O9 -70°; C7-C8-O9-H34 -153°; C7-C8-C10-C11 51°; C14-C15-S16-N17 172°; hydrogen bond O9-H···O18 1.88 Å; hydrogen bond N17-H···O9 2.23 Å | 1.61 |
| 5 | C1-N2-C4-N5 -50°; C6-C7-C8-O9 -68°; C7-C8-O9-H34 -150°; C7-C8-C10-C11 50°; C14-C15-S16-N17 172°; hydrogen bond O9-H···O19 1.89 Å; hydrogen bond N17-H···O9 2.22 Å | 2.12 |